## Geometry (computed, isolated molecules, Å, at the energy minimum)

36
C13H20O3
H -3.3020 -0.6990 -1.5615
H -1.3605 0.2397 0.5336
H -2.8931 -1.0555 2.1579
H 3.8926 4.7626 -1.7598
C -3.5147 -0.9195 -0.5142
O 0.2257 -1.1802 2.0671
H -3.7221 0.0229 -0.0051
O 1.1572 0.8972 0.4642
C 1.3900 -0.4561 0.1183
H 4.6886 2.4317 -1.9924
H -2.9900 -3.5515 -0.6461
H -1.7843 -2.7431 -1.6488
C 3.0897 1.5860 -0.8539
H 1.4832 -0.5437 -0.9656
H -3.6190 -2.5704 1.6164
H -1.9163 -2.5188 2.0939
H 0.0600 -0.2668 2.3215
C -2.3420 -1.6469 0.1430
H 3.4694 0.5795 -0.9307
C -1.1231 -0.7156 0.0568
C 1.9275 1.8569 -0.1383
H 1.8272 5.2224 -0.4632
C 3.7848 2.6430 -1.4384
C 2.1841 4.2084 -0.5763
O 2.5663 -0.9444 0.6749
C 0.1836 -1.2246 0.6435
H 2.3645 -1.1302 1.6005
C 1.4763 3.1674 0.0047
C -2.0834 -2.9459 -0.6187
C 3.3421 3.9516 -1.3059
H -0.9483 -0.4878 -1.0002
H 0.3455 -2.2712 0.3866
H -1.3049 -3.5461 -0.1478
H -4.4169 -1.5310 -0.4734
H 0.5715 3.3483 0.5671
C -2.7088 -1.9692 1.5903
SMILES: CC(C)(C)C[C@H](O)[C@H](O)Oc1ccccc1

37
C10H18FN5O2S
H -2.1837 2.5393 -0.1423
H 1.8345 2.9895 -2.1557
O -2.5924 -2.6632 1.4489
C 2.1186 1.9635 -2.0102
H -0.0101 2.4623 0.7744
C 2.6566 2.0699 0.4670
H -2.2356 0.2769 0.9004
H -0.3416 -2.3250 -1.1659
N -0.3991 -3.9116 1.2458
H 0.2036 0.5959 -0.8586
O -2.1248 -4.1315 -0.4912
C -0.8985 -1.8473 -0.3618
H 2.4032 3.1212 0.3357
H 1.8958 1.9416 2.4256
C 1.7339 1.4139 1.4842
C -2.3232 1.6485 -0.7546
S -1.6755 -3.2003 0.4952
H 3.6936 2.0043 0.7900
H -2.9765 -1.2662 -0.8089
H -0.3225 1.3139 2.0565
H 2.0558 0.3856 1.6473
N 2.5581 1.4607 -0.8505
C 0.0671 -1.0129 0.5007
H 1.1024 -1.3048 0.3464
H -0.4542 -4.9152 1.1450
N 2.0942 1.0095 -2.9142
H -1.8301 1.8125 -1.7153
N 2.8129 0.1573 -1.0367
H -0.3073 -3.6071 2.2045
N 2.5330 -0.1026 -2.2731
F -0.1922 -1.1861 1.8661
C -1.7648 0.4106 -0.0782
C -1.9670 -0.8684 -0.8920
H -3.3912 1.5415 -0.9408
C -0.2457 0.4300 0.1264
H -1.7721 -0.6684 -1.9468
C 0.2447 1.4622 1.1369
SMILES: C[C@H]1C[C@H](S(N)(=O)=O)[C@H](F)[C@@H]1CCCn1cnnn1

37
C10H18FN5O2S
H -1.4290 -1.1723 -2.0986
H -2.4280 -1.5055 -0.6868
H 4.7407 -3.1176 0.2055
C -1.4970 -1.7684 -1.1873
H -0.0539 0.5095 -0.8956
H 3.4586 -4.2007 0.3033
O 1.9111 -2.9252 1.7586
N -3.9691 2.9975 -1.4394
H 1.3685 -0.1638 1.6791
N -3.1944 2.1956 -2.2121
C -3.1830 3.4112 -0.4707
H 2.8960 -0.7287 -0.7454
H -2.0902 0.4732 0.5160
C -0.8520 2.0050 1.3809
C 1.0361 -1.9111 -0.9435
O 3.8611 -1.3750 1.7557
N 3.7436 -3.2504 0.1162
F 1.9712 1.1981 0.3481
H -3.4551 4.0703 0.3333
N -1.9612 2.8912 -0.6394
C -0.7748 2.9640 0.1995
C 2.1005 -1.1542 -0.1367
C -1.1073 0.5521 0.9855
C -0.0682 -0.0448 0.0492
N -1.9931 2.1222 -1.7415
H -0.3996 -2.0828 0.6359
H 0.0706 2.7347 -0.4428
H -1.1484 -0.0526 1.8955
H -1.6444 2.3348 2.0560
H 0.0880 2.0935 1.9279
S 2.9158 -2.1860 1.0567
C -0.2941 -1.5193 -0.2966
H -1.5590 -2.8196 -1.4684
H -0.6720 3.9918 0.5424
H 1.0570 -1.5563 -1.9756
H 1.2031 -2.9865 -0.9610
C 1.3518 -0.0239 0.5961
SMILES: C[C@H]1C[C@H](S(N)(=O)=O)[C@@H](F)[C@@H]1CCCn1cnnn1

37
C10H18FN5O2S
C 0.4083 -2.0513 1.2695
C 0.0623 2.2409 -1.9667
H 3.6368 0.2376 3.5444
H -1.7575 -3.5108 0.1384
C -1.0269 -0.1512 0.9189
N -2.0126 2.1262 -3.2383
C -1.7202 -2.4456 -0.0876
H 0.9345 -2.0690 0.3132
S 2.5865 -0.4472 1.7040
H 0.5462 -3.0248 1.7332
H 0.4472 0.2399 -4.0295
N 2.9914 0.6318 2.8753
N -1.5588 0.5612 -4.6916
C -0.0659 0.2425 2.0372
C -0.4926 0.7547 -3.9486
F -0.7725 0.3140 3.2368
H -1.4700 2.2727 -0.4681
O 2.5278 0.2938 0.4779
H -2.7415 -2.1041 -0.2548
C 0.9391 -0.9158 2.1604
H 3.3262 1.4947 2.4727
H -1.1666 -2.3258 -1.0186
H 0.4215 -0.1098 -0.6911
N -2.4865 1.4329 -4.2212
C -0.5575 0.3152 -0.4595
H -1.2601 -0.0735 -1.1986
H 1.0691 1.8500 -2.1084
C -1.0647 -1.6862 1.0516
O 3.4094 -1.6071 1.8241
H 1.0010 -1.2103 3.2070
H 0.0910 3.3234 -2.0679
H -2.0025 0.2918 1.1294
H 0.4119 1.2095 1.9023
H 0.1822 2.2626 0.1389
N -0.7482 1.7159 -3.0532
H -1.6047 -1.9077 1.9762
C -0.4831 1.8287 -0.6081
SMILES: C[C@H]1C[C@@H](S(N)(=O)=O)[C@H](F)[C@H]1CCCn1cnnn1

19
C6H12O
H -1.9572 -0.1268 2.2577
H 0.1863 0.8179 -2.6474
C -0.7523 -0.7553 0.6022
C 0.8981 0.6786 -0.6339
H 1.1085 -1.0635 1.0595
H -2.8731 -0.4292 0.7700
H 0.4465 -0.8274 -2.1009
C 2.0402 1.0761 -0.0646
C -0.3913 0.6568 0.1372
H -2.2597 -1.7845 1.7293
H 1.8337 0.1886 -2.5066
H 2.0584 1.4439 0.9526
H -0.8549 -1.4044 -0.2758
C 0.8464 0.1865 -2.0501
H -0.3117 1.2908 1.0218
H -1.2058 1.0386 -0.4839
C -2.0441 -0.7748 1.3863
O 0.2570 -1.2735 1.4555
H 2.9749 1.0616 -0.6087
SMILES: C=C(C)C[C@H](C)O

40
C14H17N3O4S2
S -1.2374 1.7402 -1.8443
H 1.0771 1.1371 2.9519
C 1.1721 0.5843 2.0133
H -0.9894 0.1698 1.9877
C -0.4173 1.9867 0.8941
C 1.9849 -1.6518 1.0701
C -0.1912 -2.0151 -2.2143
N 3.4668 -0.1941 -1.8700
N 3.1318 -1.1928 -1.1860
O -1.3790 -2.2232 -1.5869
H 0.8988 -0.2339 -2.8346
C -0.1960 0.5393 1.3380
C 2.5487 -0.7970 -0.0049
S -3.4372 -1.0126 -0.5008
H 2.6475 -2.4895 1.2851
H -4.6296 -1.7753 -2.2254
H 1.1765 3.4837 0.8620
H -0.1476 -0.1204 0.4710
H -2.4695 1.7641 0.2140
C -1.9293 -0.9925 -1.3819
H 0.3738 -2.8964 -2.4555
O -4.0111 0.2790 -0.6528
H 1.0292 -2.0743 0.7487
C 2.5413 0.5571 -0.0062
C 0.9794 2.4881 0.4682
C -1.5376 2.2157 -0.1173
H 1.1773 -1.3057 3.0435
C 1.7972 -0.7788 2.3176
C 0.0325 -0.6929 -2.3900
H -0.7224 2.5459 1.7850
H 2.8223 1.9625 1.5395
H 2.7721 -0.6202 2.7849
O -3.1848 -1.5835 0.7781
C 1.9921 1.4638 1.0363
H 1.0590 2.5445 -0.6167
H -4.0832 -3.0219 -1.2160
H -1.7197 3.2871 -0.2268
C -1.0999 -0.0043 -1.8351
O 3.0972 0.9918 -1.1366
N -4.3952 -2.0644 -1.2870
SMILES: NS(=O)(=O)c1occc1SC[C@H]1C[C@H]2CCc3nnoc3[C@H]2C1